Geometry and vibrations, computed (gas phase, Å, at the energy minimum)

**CC#CCC(=O)C(=O)CC(=O)O, C8H8O4**

20
CC#CCC(=O)C(=O)CC(=O)O C8H8O4
H -1.217 -2.557 -3.686
H 1.895 0.135 0.210
C 0.222 -0.378 4.501
C -0.099 0.553 -0.304
O -1.453 -1.621 -3.669
C -0.805 0.467 -2.777
O 0.346 -1.589 -2.330
C 0.538 0.019 3.132
C 0.791 0.344 2.000
H 0.975 -1.062 4.887
H -1.845 0.631 -2.498
H 1.404 1.766 0.553
C 1.076 0.728 0.627
H -0.743 -0.879 4.537
O -1.173 0.091 -0.006
C 0.120 1.052 -1.738
C -0.558 -1.013 -2.878
O 0.958 1.885 -1.979
H -0.614 0.938 -3.739
H 0.181 0.490 5.155

Frequencies (harmonic, cm-1): 5, 26, 28, 48, 73, 79, 131, 197, 197, 269, 289, 344, 367, 410, 415, 496, 554, 579, 600, 661, 701, 771, 828, 892, 931, 957, 1030, 1057, 1059, 1170, 1176, 1192, 1219, 1269, 1310, 1386, 1413, 1420, 1442, 1443, 1492, 1493, 1779, 1780, 1810, 2332, 3040, 3051, 3082, 3084, 3126, 3127, 3144, 3766
Zero-point energy: 4.001 eV
Entropy at 298.15 K (vibrations below 60 cm^-1 counted as 60): 489.9 J/(mol K)
Rotational constants (GHz): 1.802, 0.434, 0.385

**C[P@](Cc1occc1S(C)(=O)=O)CS(C)(=O)=O, C9H15O5PS2**

32
C[P@](Cc1occc1S(C)(=O)=O)CS(C)(=O)=O C9H15O5PS2
C -2.193 2.416 1.122
O 1.101 -1.043 -1.532
C 2.737 -0.764 0.451
H 0.511 -4.447 0.651
H 3.590 -0.616 -0.208
S -0.035 2.227 -1.324
O 2.318 -3.042 -0.725
O -1.365 -2.163 2.060
H 3.043 -1.269 1.362
P -2.124 0.720 0.426
H -2.799 3.047 0.474
O -0.686 3.504 -1.412
H 2.250 0.189 0.643
H 1.178 0.895 -2.830
H -2.680 2.351 2.094
H -0.825 0.026 -1.495
C -0.714 0.068 1.457
C 0.018 -3.562 1.008
C 0.357 -2.209 0.671
H -1.212 2.875 1.234
O 0.942 2.021 -0.284
H 0.009 1.985 -3.662
H -2.046 1.241 -1.943
H -1.639 -4.194 2.359
H 0.195 0.615 1.222
C -0.515 -1.393 1.339
C 0.746 1.891 -2.869
C -1.288 0.972 -1.208
H 1.516 2.652 -2.978
S 1.640 -1.813 -0.442
H -0.992 0.290 2.489
C -1.035 -3.470 1.846

Frequencies (harmonic, cm-1): 36, 64, 73, 87, 93, 120, 130, 142, 170, 197, 201, 212, 222, 228, 245, 277, 282, 307, 309, 332, 338, 368, 388, 467, 485, 510, 528, 564, 614, 635, 662, 716, 733, 744, 751, 760, 770, 792, 799, 855, 881, 908, 914, 930, 974, 980, 986, 988, 1038, 1063, 1146, 1159, 1166, 1174, 1186, 1230, 1231, 1245, 1289, 1334, 1349, 1352, 1360, 1362, 1416, 1424, 1452, 1459, 1460, 1464, 1469, 1474, 1478, 1556, 1615, 3041, 3055, 3058, 3059, 3061, 3128, 3130, 3141, 3146, 3162, 3165, 3181, 3182, 3277, 3299
Zero-point energy: 6.621 eV
Entropy at 298.15 K (vibrations below 60 cm^-1 counted as 60): 579.3 J/(mol K)
Rotational constants (GHz): 0.535, 0.295, 0.214

**ON[C@H]1[C@@H](O)[C@H]2CNCC[C@H]21, C7H14N2O2**

25
ON[C@H]1[C@@H](O)[C@H]2CNCC[C@H]21 C7H14N2O2
H 1.775 -1.874 2.690
C 0.214 1.256 0.213
H -1.590 2.285 0.819
N 0.662 -0.804 1.567
O 1.826 -1.432 -0.993
H -2.703 0.914 -0.676
H 2.039 0.722 1.420
H -0.029 -1.257 0.965
H -1.108 0.970 1.873
C 0.425 0.623 -1.198
H -1.340 0.213 -2.351
C -2.172 0.347 0.102
C -0.688 -0.317 -1.643
H -2.117 -1.486 -0.789
H 2.590 0.482 -0.926
H 2.117 -1.903 -0.206
H -2.917 -0.031 0.801
O 1.693 -1.811 1.737
C -1.190 1.272 0.829
H -0.251 -1.176 -2.148
H 0.636 2.259 0.240
C 1.264 0.270 0.803
H 0.631 1.338 -1.992
N -1.457 -0.781 -0.490
C 1.692 -0.077 -0.647

Frequencies (harmonic, cm-1): 73, 103, 175, 187, 245, 256, 281, 344, 366, 404, 416, 449, 498, 566, 614, 654, 771, 784, 816, 847, 875, 902, 930, 942, 973, 1011, 1028, 1075, 1104, 1116, 1131, 1152, 1178, 1184, 1216, 1222, 1261, 1270, 1279, 1289, 1317, 1330, 1337, 1351, 1368, 1377, 1388, 1392, 1402, 1430, 1477, 1494, 1499, 1517, 1537, 2949, 2957, 3018, 3052, 3073, 3080, 3084, 3092, 3102, 3103, 3393, 3540, 3795, 3849
Zero-point energy: 6.031 eV
Entropy at 298.15 K (vibrations below 60 cm^-1 counted as 60): 407.3 J/(mol K)
Rotational constants (GHz): 1.619, 1.033, 0.900

**FC(F)(F)O[C@H]1CNC[C@@H]2CCCO[C@H]2C1, C10H16F3NO2**

32
FC(F)(F)O[C@H]1CNC[C@@H]2CCCO[C@H]2C1 C10H16F3NO2
H 0.281 -0.815 4.293
H -0.293 1.967 -0.551
F -2.882 0.395 -4.295
C -0.791 0.999 -0.575
H 2.892 0.598 -1.541
O -1.219 0.665 -2.950
H 0.678 0.800 3.710
H 2.186 -0.805 2.606
F -3.049 -0.436 -2.311
H -1.755 0.539 3.659
H 1.349 1.108 1.253
C 1.028 0.388 -2.292
H 1.271 -0.466 -2.937
C 0.278 -0.171 3.412
H -1.867 1.163 -0.590
H 2.861 -0.612 0.277
N 1.950 0.557 -1.182
O -1.198 0.803 1.745
C 1.140 -0.755 2.298
C -2.199 -0.163 -3.311
C -0.414 0.222 -1.826
H 0.819 -1.780 2.083
H 1.480 -1.401 -0.463
H -0.870 -0.823 0.540
H -1.607 -0.961 2.727
F -1.740 -1.348 -3.743
C 1.001 0.093 1.038
H 1.068 1.288 -2.906
C -1.147 0.017 2.924
C -0.479 0.200 0.681
H -0.631 -0.834 -1.662
C 1.857 -0.430 -0.109

Frequencies (harmonic, cm-1): 33, 46, 57, 109, 120, 187, 219, 243, 249, 286, 316, 345, 355, 378, 408, 428, 460, 480, 512, 522, 554, 596, 634, 654, 684, 726, 825, 864, 878, 894, 910, 914, 920, 967, 995, 1022, 1044, 1066, 1079, 1106, 1122, 1142, 1156, 1163, 1177, 1182, 1200, 1212, 1234, 1251, 1260, 1277, 1300, 1304, 1317, 1324, 1330, 1343, 1364, 1377, 1385, 1398, 1404, 1410, 1418, 1427, 1450, 1485, 1489, 1490, 1498, 1509, 1511, 1518, 2914, 2956, 2973, 2978, 3010, 3037, 3039, 3062, 3067, 3071, 3072, 3086, 3090, 3110, 3127, 3573
Zero-point energy: 7.295 eV
Entropy at 298.15 K (vibrations below 60 cm^-1 counted as 60): 494.6 J/(mol K)
Rotational constants (GHz): 0.965, 0.294, 0.249

**C[P@](CNC(=O)Nc1ccccc1)c1ncc[nH]1, C12H15N4OP**

33
C[P@](CNC(=O)Nc1ccccc1)c1ncc[nH]1 C12H15N4OP
C 2.585 -2.473 3.120
H 0.444 0.724 3.501
H -2.342 2.197 0.279
C 2.777 -1.646 4.223
O -0.839 1.347 1.827
C -0.991 -1.108 -3.922
N -1.664 0.273 -0.013
H -1.399 -0.432 -6.013
C -1.237 0.848 -3.044
C 0.856 -0.997 2.293
P -1.365 2.289 -1.932
H 3.177 -3.369 3.001
N -0.957 -0.412 -2.738
C -0.855 0.375 1.094
H -0.799 -2.165 -3.960
H -3.284 1.262 -0.884
C -2.274 1.475 -0.533
N -1.444 0.967 -4.385
H 1.020 2.672 -2.025
C 0.341 2.301 -1.259
H -0.179 -1.480 0.598
C 1.042 -0.165 3.399
H 0.664 1.309 -0.948
N -0.089 -0.754 1.287
C 2.002 -0.500 4.348
H 3.517 -1.893 4.970
H 1.495 -2.795 1.304
C -1.288 -0.267 -4.958
H -1.680 1.824 -4.853
H 0.375 2.973 -0.403
C 1.635 -2.151 2.163
H 2.138 0.151 5.201
H -1.384 -0.382 -0.736

Frequencies (harmonic, cm-1): 21, 22, 37, 43, 70, 86, 113, 137, 173, 192, 231, 240, 262, 299, 318, 331, 367, 413, 432, 445, 488, 511, 592, 613, 627, 652, 673, 681, 704, 713, 724, 755, 763, 770, 775, 843, 858, 859, 876, 909, 915, 931, 938, 970, 981, 1003, 1014, 1039, 1052, 1105, 1109, 1128, 1146, 1172, 1177, 1199, 1231, 1245, 1266, 1283, 1313, 1328, 1342, 1357, 1372, 1432, 1450, 1461, 1461, 1474, 1478, 1535, 1557, 1571, 1579, 1645, 1654, 1760, 3041, 3057, 3123, 3135, 3136, 3162, 3184, 3193, 3209, 3254, 3260, 3289, 3473, 3628, 3660
Zero-point energy: 7.197 eV
Entropy at 298.15 K (vibrations below 60 cm^-1 counted as 60): 560.0 J/(mol K)
Rotational constants (GHz): 0.821, 0.179, 0.159

**CC(=O)OC(=O)C(=O)CO, C5H6O5**

16
CC(=O)OC(=O)C(=O)CO C5H6O5
H -1.640 -2.022 -0.296
C -1.020 -0.045 -0.642
O -0.376 0.483 -1.515
C -0.952 0.474 0.794
C -1.974 -1.172 -0.901
O 0.257 0.997 1.178
C 2.614 1.034 0.974
O -1.913 0.544 1.494
H -1.362 -0.944 -2.701
O -2.017 -1.497 -2.259
H 3.468 0.383 0.831
H -2.961 -0.881 -0.534
H 2.603 1.814 0.215
C 1.362 0.236 0.857
O 1.256 -0.918 0.558
H 2.655 1.515 1.948

Frequencies (harmonic, cm-1): 34, 68, 90, 102, 116, 166, 197, 277, 329, 338, 375, 402, 551, 580, 626, 664, 733, 834, 935, 993, 1021, 1035, 1075, 1144, 1216, 1256, 1270, 1328, 1412, 1458, 1478, 1485, 1487, 1782, 1825, 1842, 3017, 3066, 3068, 3145, 3189, 3758
Zero-point energy: 3.085 eV
Entropy at 298.15 K (vibrations below 60 cm^-1 counted as 60): 431.2 J/(mol K)
Rotational constants (GHz): 2.306, 0.928, 0.775